Computed geometry and vibrations (isolated molecules, Å, at the energy minimum)

CC(C)(C)[C@]1(C)CC[C@@H](OCc2nnn[nH]2)C1, C12H22N4O

Vibrational wavenumbers, cm⁻¹: 17, 29, 50, 77, 103, 126, 146, 211, 212, 247, 258, 264, 280, 290, 311, 338, 345, 378, 383, 386, 416, 453, 467, 472, 484, 578, 617, 665, 706, 738, 749, 775, 802, 848, 879, 913, 932, 942, 948, 951, 960, 974, 999, 1011, 1024, 1039, 1042, 1051, 1061, 1073, 1077, 1106, 1114, 1144, 1153, 1184, 1220, 1227, 1248, 1255, 1258, 1266, 1271, 1292, 1314, 1335, 1346, 1354, 1363, 1376, 1400, 1404, 1408, 1420, 1433, 1473, 1479, 1482, 1491, 1492, 1496, 1504, 1507, 1515, 1518, 1519, 1526, 1530, 1608, 3017, 3025, 3033, 3034, 3036, 3040, 3054, 3056, 3059, 3063, 3099, 3102, 3103, 3107, 3109, 3111, 3113, 3116, 3119, 3123, 3126, 3668
Zero-point energy: 215.1 kcal/mol
Entropy at 298.15 K (vibrations below 60 cm^-1 counted as 60): 544.1 J/(mol K)
Rotational constants (GHz): 1.110, 0.219, 0.211

39
CC(C)(C)[C@]1(C)CC[C@@H](OCc2nnn[nH]2)C1
H -0.5946 0.1956 1.6471
C -1.2567 -1.0408 -1.3887
H 0.0053 0.3188 -2.5482
H -1.1295 2.7994 1.1368
C -0.3064 3.1128 0.4949
H -0.4955 4.1453 0.1988
C 1.4956 0.5988 0.2569
H 2.2848 0.8056 -0.4650
C 0.0090 -0.2085 -1.5968
O -0.3252 -2.1703 0.4702
N 1.7008 -3.7273 1.1586
H 0.6083 3.1049 1.0854
N 2.6102 -4.5553 1.7014
N 2.1960 -4.8030 2.8955
H -2.2886 -1.5488 0.4811
H 0.8764 -0.8693 -1.6047
N 1.0254 -4.1541 3.1544
C -0.9566 0.1946 0.6186
C 0.9366 2.8050 -1.6256
C -0.4261 -2.6058 1.8041
H -1.2445 -2.0004 -1.9024
H 0.6607 3.7998 -1.9772
H -0.3999 -1.7714 2.5103
H -1.3551 -3.1594 1.9707
H 1.1255 2.1842 -2.5020
H -2.3554 1.9872 -0.9854
H -2.1389 -0.4866 -1.7133
C -1.4972 2.3640 -1.5420
H -1.4543 1.8402 -2.4968
H 1.8679 2.8995 -1.0693
C -1.3169 -1.2007 0.1176
H -1.6875 3.4164 -1.7553
H 1.6228 -0.4278 0.6013
H 1.6348 1.2561 1.1146
H -1.8671 0.7937 0.6053
C -0.1879 2.2355 -0.7555
C 0.7399 -3.4932 2.0581
C 0.1059 0.7496 -0.3712
H 1.7783 -3.3842 0.2173

CC(C)(C)[C@]1(C)CCNC1, C9H19N

Vibrational wavenumbers, cm⁻¹: 79, 98, 208, 225, 248, 261, 275, 301, 314, 337, 380, 383, 399, 419, 467, 476, 570, 624, 722, 810, 851, 876, 908, 928, 944, 948, 958, 960, 972, 987, 1028, 1040, 1077, 1106, 1121, 1158, 1180, 1225, 1240, 1269, 1276, 1293, 1311, 1335, 1352, 1373, 1400, 1404, 1410, 1432, 1468, 1481, 1491, 1494, 1498, 1502, 1505, 1513, 1515, 1520, 1526, 1529, 3030, 3031, 3033, 3035, 3036, 3040, 3056, 3096, 3099, 3100, 3101, 3105, 3110, 3112, 3115, 3118, 3121, 3124, 3500
Zero-point energy: 170.1 kcal/mol
Entropy at 298.15 K (vibrations below 60 cm^-1 counted as 60): 416.1 J/(mol K)
Rotational constants (GHz): 1.962, 1.063, 1.012

29
CC(C)(C)[C@]1(C)CCNC1
H 1.1915 -2.2114 -0.0015
C 0.2842 0.4369 0.1925
H 1.3149 1.9113 -1.0450
H 0.2758 1.6063 2.8008
H -0.4688 -0.7449 -3.0045
C 1.0710 -1.6962 -0.9545
C 0.5071 -0.1840 1.5951
H -1.5377 -2.1117 -1.3627
H -0.5524 2.4341 0.4287
H -2.1047 0.3527 1.7041
C -1.3539 -1.3615 -0.5924
H 0.7931 0.4157 -2.6119
H 2.0310 -1.2614 -1.2302
H 0.8217 -2.4458 -1.7073
H 1.7657 1.9304 0.6526
H -1.6989 1.3336 -0.3132
H -0.5949 0.2235 3.4627
H -2.2051 -0.6802 -0.5950
H 2.3818 0.6603 -0.3977
H 0.1106 -1.1974 1.6487
H -0.8972 0.8053 -2.2862
C -0.9178 1.4049 0.4405
H -1.3339 -1.8794 0.3660
N -1.4684 1.1390 1.7701
C -0.1573 0.0042 -2.2752
H 1.5661 -0.2348 1.8501
C -0.2973 0.7142 2.5380
C 1.5092 1.2754 -0.1817
C -0.0353 -0.6392 -0.8908

CC(C)(C)[C@]1(C)CCO[C@H]2[C@@H](C(=O)Nc3cnc(O)cn3)C[C@H]21, C17H25N3O3

Vibrational wavenumbers, cm⁻¹: 12, 26, 50, 54, 59, 102, 126, 143, 167, 179, 207, 230, 239, 256, 272, 284, 285, 296, 318, 322, 336, 353, 372, 389, 404, 410, 413, 436, 438, 464, 474, 482, 500, 526, 571, 575, 615, 656, 668, 710, 732, 758, 770, 788, 804, 833, 850, 875, 902, 908, 918, 922, 942, 948, 950, 957, 959, 973, 981, 999, 1028, 1039, 1040, 1047, 1067, 1075, 1088, 1112, 1147, 1163, 1167, 1189, 1206, 1232, 1237, 1250, 1257, 1262, 1272, 1276, 1281, 1282, 1291, 1295, 1309, 1323, 1341, 1348, 1366, 1375, 1384, 1403, 1407, 1412, 1418, 1435, 1442, 1488, 1488, 1493, 1495, 1497, 1509, 1513, 1513, 1520, 1522, 1526, 1537, 1587, 1613, 1653, 1733, 3016, 3024, 3032, 3033, 3037, 3047, 3050, 3077, 3087, 3087, 3090, 3101, 3103, 3108, 3109, 3114, 3116, 3120, 3123, 3134, 3148, 3199, 3256, 3508, 3795
Zero-point energy: 258.3 kcal/mol
Entropy at 298.15 K (vibrations below 60 cm^-1 counted as 60): 627.6 J/(mol K)
Rotational constants (GHz): 0.724, 0.108, 0.102

48
CC(C)(C)[C@]1(C)CCO[C@H]2[C@@H](C(=O)Nc3cnc(O)cn3)C[C@H]21
H -0.7690 0.5459 -2.6429
C -0.0046 -1.3423 -0.3103
H 2.2983 2.0377 0.7091
C -1.3071 -0.9469 -1.0381
H 1.7685 0.6674 -3.4262
C 2.4655 1.3210 -2.9020
H 4.3719 -1.0798 -1.3340
C 1.5051 1.6511 0.0700
N -6.0805 -0.2007 2.2486
C 1.3711 -0.8694 1.5458
H -0.7662 1.1781 -0.9864
H 1.2545 2.4232 -0.6560
C -3.7760 -0.5555 1.8064
C -0.5790 0.3011 -1.6015
C -4.4643 -0.4377 3.9723
H 2.7024 -1.5737 0.0128
H -5.3229 -0.3218 0.3184
H 1.9397 2.2403 -2.6459
H 0.6281 1.4870 0.6919
H 3.7669 2.5726 -0.9124
H -1.4768 -1.6593 -1.8448
N -3.4741 -0.5933 3.1088
C 3.7698 -0.6401 -2.1285
H 3.2617 1.5813 -3.6006
N -2.6721 -0.7397 0.9722
H 1.1032 -0.9679 -2.1204
H 1.5463 -1.8300 2.0375
H 4.4407 -0.4047 -2.9553
C 1.9507 0.3498 -0.6080
C 0.7632 -0.3918 -1.2596
C -5.0853 -0.3560 1.3678
O 0.0439 -0.8523 1.0138
H 0.2590 -2.4042 -0.3287
H -7.5717 0.0320 3.9370
H 1.3853 -0.0900 2.3051
H -1.7832 -0.8382 1.4478
O -3.6404 -0.5459 -1.0835
H 4.5690 1.1841 -0.1714
H -4.2327 -0.4666 5.0274
H 3.0696 -1.3967 -2.4830
H 4.9642 1.6577 -1.8188
C 3.0689 0.6426 -1.6675
C -2.6543 -0.7305 -0.3892
C -5.7730 -0.2422 3.5286
O -6.7581 -0.0897 4.4385
C 4.1481 1.5704 -1.1004
C 2.4393 -0.6238 0.4789
H 3.3366 -0.2522 0.9766

CC(C)(C)[C@]1(C)CCO[C@H]2[C@@H]1C[C@@H]2C(=O)Nc1cnc(O)cn1, C17H25N3O3

Vibrational wavenumbers, cm⁻¹: 11, 30, 43, 54, 81, 89, 129, 140, 157, 187, 208, 236, 242, 245, 265, 275, 288, 293, 323, 325, 339, 356, 359, 386, 403, 408, 408, 436, 438, 448, 469, 491, 501, 534, 555, 568, 597, 609, 650, 687, 727, 730, 770, 787, 812, 838, 868, 892, 905, 915, 920, 930, 937, 948, 950, 955, 957, 982, 996, 1006, 1025, 1036, 1040, 1045, 1053, 1066, 1087, 1136, 1139, 1153, 1161, 1176, 1190, 1204, 1224, 1234, 1244, 1255, 1262, 1275, 1276, 1287, 1289, 1301, 1309, 1321, 1336, 1345, 1370, 1386, 1397, 1402, 1403, 1411, 1415, 1433, 1442, 1476, 1488, 1490, 1493, 1495, 1503, 1508, 1510, 1515, 1521, 1527, 1531, 1560, 1611, 1653, 1743, 3016, 3032, 3035, 3039, 3042, 3047, 3052, 3071, 3080, 3088, 3091, 3101, 3104, 3106, 3109, 3116, 3117, 3122, 3128, 3136, 3144, 3201, 3255, 3620, 3794
Zero-point energy: 258.0 kcal/mol
Entropy at 298.15 K (vibrations below 60 cm^-1 counted as 60): 628.8 J/(mol K)
Rotational constants (GHz): 0.639, 0.102, 0.097

48
CC(C)(C)[C@]1(C)CCO[C@H]2[C@@H]1C[C@@H]2C(=O)Nc1cnc(O)cn1
C 0.3071 1.7597 -2.5890
H 1.6876 1.1729 -4.8833
N -3.4623 1.8914 4.8114
C -0.5303 -0.8643 -0.3878
H -1.7022 1.8513 3.7092
H 2.7950 1.7145 -3.6291
N -3.9549 -0.6387 3.7926
C -0.8161 -0.2493 2.0611
C 1.1185 0.5014 -2.9151
C 2.9550 0.8258 -1.1852
H -0.5515 1.5328 -1.9576
H 3.2764 0.5896 -0.1720
C 1.7890 -0.0797 -1.6210
H 1.5548 -2.1592 -2.2205
C 2.3355 -1.5000 -1.8402
H -0.3268 0.0012 -4.4261
H -0.5418 -1.7658 -0.9943
C -2.5947 1.3109 3.9743
C -4.5485 1.2174 5.1286
H 0.6949 -1.3581 -3.9885
H -0.4484 -2.2647 1.3820
O -5.4390 1.7779 5.9716
H -2.3622 -1.5651 2.3369
C 0.8315 -0.1229 -0.4250
H 3.1421 -1.4871 -2.5771
H 3.8177 0.7116 -1.8409
H 2.6618 1.8742 -1.1862
H -1.4280 -0.2790 -0.5799
C -2.8500 0.0387 3.4663
C -4.8069 -0.0578 4.6213
O 1.7935 -2.2420 0.3961
H -5.0833 2.6417 6.2078
C 0.1663 -0.4939 -3.5883
H 1.8724 -0.5201 1.5563
H -0.6108 -0.8469 -2.9141
H 3.6698 -1.5366 -0.1205
H 0.9047 2.5203 -2.0878
H 0.6700 0.8860 -0.0439
O -0.3052 0.8264 2.3198
C 2.8458 -2.1165 -0.5484
H -5.7030 -0.5959 4.8952
H 2.8370 0.0382 -4.1851
C 2.1797 0.8777 -3.9556
C 1.2601 -0.9903 0.7841
N -2.0108 -0.6566 2.5912
H 3.2045 -3.1287 -0.7228
C -0.2237 -1.2386 1.0940
H -0.0703 2.1963 -3.5147

CC(C)(C)[C@]1(C)CNCC[C@]2(Cc3nnon3)[C@@H](C[C@H]2F)[C@@H]1N, C16H28FN5O

Vibrational wavenumbers, cm⁻¹: 30, 55, 63, 88, 111, 118, 153, 165, 174, 195, 201, 204, 229, 239, 250, 271, 284, 289, 319, 323, 330, 337, 341, 349, 372, 382, 396, 403, 435, 438, 446, 475, 496, 516, 528, 542, 564, 616, 643, 659, 676, 727, 730, 738, 757, 769, 806, 845, 856, 889, 903, 920, 939, 943, 946, 952, 953, 968, 972, 976, 998, 1016, 1038, 1040, 1045, 1054, 1062, 1082, 1087, 1108, 1121, 1140, 1149, 1163, 1171, 1189, 1194, 1205, 1242, 1248, 1252, 1254, 1267, 1277, 1292, 1298, 1320, 1326, 1329, 1341, 1358, 1362, 1373, 1378, 1390, 1402, 1404, 1409, 1413, 1421, 1437, 1454, 1457, 1475, 1481, 1488, 1492, 1494, 1500, 1501, 1504, 1512, 1515, 1518, 1523, 1534, 1548, 1591, 1674, 2958, 2960, 3030, 3032, 3033, 3035, 3041, 3042, 3047, 3048, 3067, 3080, 3084, 3093, 3099, 3101, 3105, 3111, 3120, 3124, 3125, 3155, 3156, 3166, 3182, 3502, 3559, 3595
Zero-point energy: 280.0 kcal/mol
Entropy at 298.15 K (vibrations below 60 cm^-1 counted as 60): 624.6 J/(mol K)
Rotational constants (GHz): 0.392, 0.196, 0.162

51
CC(C)(C)[C@]1(C)CNCC[C@]2(Cc3nnon3)[C@@H](C[C@H]2F)[C@@H]1N
N -1.3196 1.4408 1.1648
H -1.0204 -0.7708 2.1816
H 1.6766 -0.4634 -1.6842
H -2.0462 -3.5442 -2.0126
C 1.5184 -0.6158 2.2147
H 3.7361 0.7398 1.3145
H -0.4350 -2.8541 -1.9307
F 2.2232 1.4219 3.4100
H -4.0268 -2.3793 -1.3648
C 0.3167 -0.9190 -0.2269
H -0.3606 3.1237 1.8706
H -1.3992 -0.3702 -2.7811
C 3.1321 1.5348 0.8765
H -1.2081 -2.3954 1.5073
H -3.9814 -1.0957 -0.1648
H -3.0263 -0.0554 -2.2211
N 3.8704 2.8925 -1.0491
C -3.4453 -1.9686 -0.5382
H 0.6812 1.9691 -0.7477
H -2.1385 1.6914 1.6973
C 1.3396 0.8742 2.4889
C -1.2192 -0.7866 0.0306
H -2.7906 0.6734 -0.1096
C 1.4160 -0.3278 0.6900
C -1.5227 -1.3540 1.4201
H 2.5279 -0.9290 2.4775
O 4.1912 2.6172 -2.3404
H -2.6888 -1.5289 -3.1100
C 3.5642 1.7410 -0.5293
H -1.0275 3.3533 0.2570
H -3.4193 -2.7186 0.2499
N 4.0613 1.2560 -2.5482
C -1.7027 0.6732 -0.0178
N 3.6894 0.7306 -1.4702
H 2.3153 -0.7086 0.2023
C 1.6317 1.2036 1.0048
H -1.3108 1.1488 -0.9173
N 0.6704 -0.4317 -1.5699
H 0.2892 -1.0351 -2.2837
H 0.3349 1.1427 2.7921
C -2.0401 -1.6157 -1.0556
H 0.5065 -1.9976 -0.1351
C -2.2846 -0.8404 -2.3658
H -2.5865 -1.3037 1.6412
H -1.1750 -3.5380 -0.4847
C 0.8195 2.2857 0.2876
C -1.3729 -2.9575 -1.3861
H 0.8140 -1.2972 2.6767
H 1.3996 3.2119 0.2508
C -0.5231 2.6277 0.9107
H 3.3455 2.4490 1.4274

CC(C)(C)C1(C[C@]2(NN)CCCCNC2)CCCCC1, C17H35N3

Vibrational wavenumbers, cm⁻¹: 44, 72, 87, 94, 126, 134, 141, 164, 178, 195, 211, 233, 242, 255, 272, 282, 290, 301, 312, 325, 328, 342, 360, 364, 385, 399, 403, 420, 449, 464, 482, 490, 518, 547, 554, 571, 634, 667, 723, 757, 763, 787, 794, 810, 833, 852, 858, 869, 886, 911, 922, 937, 941, 946, 950, 958, 962, 975, 987, 1010, 1033, 1038, 1048, 1057, 1063, 1088, 1093, 1098, 1121, 1124, 1127, 1153, 1155, 1183, 1194, 1199, 1218, 1242, 1249, 1255, 1261, 1269, 1289, 1296, 1305, 1311, 1316, 1322, 1345, 1351, 1357, 1369, 1372, 1382, 1383, 1389, 1392, 1395, 1398, 1403, 1407, 1409, 1425, 1433, 1469, 1474, 1480, 1483, 1490, 1492, 1494, 1498, 1500, 1503, 1505, 1507, 1511, 1513, 1514, 1518, 1524, 1525, 1534, 1674, 2993, 3007, 3013, 3016, 3028, 3029, 3030, 3033, 3036, 3037, 3039, 3044, 3046, 3050, 3064, 3065, 3070, 3073, 3078, 3091, 3100, 3100, 3102, 3106, 3118, 3120, 3124, 3130, 3133, 3154, 3168, 3459, 3475, 3533, 3572
Zero-point energy: 323.8 kcal/mol
Entropy at 298.15 K (vibrations below 60 cm^-1 counted as 60): 602.0 J/(mol K)
Rotational constants (GHz): 0.482, 0.265, 0.217

55
CC(C)(C)C1(C[C@]2(NN)CCCCNC2)CCCCC1
H 1.8909 -0.5347 -0.1675
C 0.1567 -1.0860 0.9833
N 0.3991 1.2730 -3.4171
H -0.1069 3.4892 -1.6345
C 1.0086 -0.0149 0.2245
H 1.6145 -3.1216 -0.2800
H -1.7182 0.0252 1.0743
H 2.1887 0.1096 2.7464
N 1.6540 2.0647 -0.8926
C -1.0162 -0.4460 1.7563
H 0.6591 0.6519 4.5910
C 1.5576 -0.6860 3.1483
H 2.5453 1.6068 -1.0537
C 0.7288 0.4183 -2.2913
H -1.6145 3.5464 -3.4603
N 1.7014 2.8276 0.3148
H -0.1913 -0.8701 4.3756
C -0.7450 1.7062 -0.6277
H -1.5194 0.5377 -3.3387
H -1.8141 -2.6633 -1.4620
C -1.5790 -1.8673 -0.7533
H 2.3960 2.4656 0.9581
C -1.6692 2.6402 -2.8525
H 0.1151 -0.4733 -2.3796
H -0.7623 2.0139 0.4155
H -2.4578 -1.7169 -0.1263
C 0.3462 -0.0788 3.8434
H 0.8817 2.1572 -3.3237
H 0.3613 -3.6802 -1.3780
H 1.9772 3.7670 0.0659
H 2.1748 -1.2257 3.8694
H -1.4164 -0.9567 -1.3208
H 0.0111 -4.0256 1.3617
H -1.5471 0.9784 -0.7561
H 0.6223 -2.4855 2.5615
C -0.5906 0.5598 2.8263
H -1.5677 -1.2451 2.2602
C -1.0309 1.4734 -3.6182
C 1.1249 -1.6620 2.0538
H -0.0995 1.4222 2.3694
H -1.2230 1.6070 -4.6849
H 1.3862 0.6199 1.0226
H -1.5152 -3.2083 1.7152
H -1.4834 0.9410 3.3258
H 1.0551 -2.0802 -1.5855
H -2.7335 2.4236 -2.7252
C -0.3622 -2.2754 0.0864
H 2.0078 -2.0831 1.5679
C 0.7360 -2.8058 -0.8432
C 0.6044 1.0174 -0.8789
H -1.3462 -4.1798 0.2611
H -1.7050 3.5955 -0.9444
H 1.7669 0.0842 -2.4080
C -0.8237 -3.4845 0.9200
C -1.0332 2.9342 -1.4946